Enthalpies of homolysis, calculated (isolated molecules, 298.15 K, some bonds left out, ±0.5 kcal/mol)

**COC(=O)CC(=O)OCCN**

bond,radicals formed,enthalpy of homolysis (kcal/mol)
C-O,[CH3] (methyl radical) + NCCOC(=O)CC([O])=O,89.5
C-O,C[O] (methoxy radical) + NCCOC(=O)C[C]=O,101.1
C-C,CO[C]=O + [CH2]C(=O)OCCN,89.0
C-C,[CH2]C(=O)OC + NCCO[C]=O,88.5
C-O,COC(=O)C[C]=O + NCC[O],101.6
C-O,COC(=O)CC([O])=O + [CH2]CN,93.2
C-C,[CH2]OC(=O)CC(=O)OC + [CH2]N,84.9
C-N,[CH2]COC(=O)CC(=O)OC + [NH2] (amino radical),88.6
C-H,[CH2]OC(=O)CC(=O)OCCN + [H] (hydrogen atom),100.0
C-H,COC(=O)[CH]C(=O)OCCN + [H] (hydrogen atom),97.5
C-H,COC(=O)CC(=O)O[CH]CN + [H] (hydrogen atom),99.4
C-H,COC(=O)CC(=O)OC[CH]N + [H] (hydrogen atom),90.5
N-H,COC(=O)CC(=O)OCC[NH] + [H] (hydrogen atom),101.6

**CSCCCO[N+](=O)[O-]**

bond,radicals formed,enthalpy of homolysis (kcal/mol)
C-S,[CH3] (methyl radical) + O=[N+]([O-])OCCC[S],73.5
C-S,C[S] + [CH2]CCO[N+](=O)[O-],73.3
C-C,[CH2]SC + [CH2]CO[N+](=O)[O-],82.8
C-C,[CH2]CSC + [CH2]O[N+](=O)[O-],89.6
C-O,[CH2]CCSC + [O][N+](=O)[O-],83.6
C-H,[CH2]SCCCO[N+](=O)[O-] + [H] (hydrogen atom),93.4
C-H,CS[CH]CCO[N+](=O)[O-] + [H] (hydrogen atom),92.9
C-H,CSC[CH]CO[N+](=O)[O-] + [H] (hydrogen atom),98.4
N-O,CSCCC[O] + O=[N+][O-],40.9